## Calculated deprotonation enthalpy by substituent (gas phase, 298.15 K, ±0.5 kcal/mol)

substituent: molecule; product; deprotonation enthalpy (kcal/mol)
- 4-pyridyl: CC(=O)CC(=S)c1ccncc1; CC(=O)[CH-]C(=S)c1ccncc1; 324.9
- methoxy: COC(=S)CC(C)=O; COC(=S)[CH-]C(C)=O; 335.1
- trimethylsilyl: CC(=O)CC(=S)[Si](C)(C)C; CC(=O)[CH-]C(=S)[Si](C)(C)C; 326.3
- carboxymethyl: CC(=O)CC(=S)CC(=O)O; CC(=O)[CH-]C(=S)CC(=O)O; 315.7
- hydroxymethyl: CC(=O)CC(=S)CO; CC(=O)[CH-]C(=S)CO; 324.1
- H: CC(=O)CC=S; CC(=O)[CH-]C=S; 324.6
- methylsulfonyl: CC(=O)CC(=S)S(C)(=O)=O; CC(=O)[CH-]C(=S)S(C)(=O)=O; 319.2
- 4-chlorophenyl: CC(=O)CC(=S)c1ccc(Cl)cc1; CC(=O)[CH-]C(=S)c1ccc(Cl)cc1; 327.3